**Acidities (computed, isolated molecules, 298.15 K, ±2 kJ/mol)**

**O=CCSCC(=O)O**

ion formed: atom | deprotonation enthalpy (kJ/mol)
- O=CCSCC(=O)[O-]: O | 1389.8
- O=C[CH-]SCC(=O)O: C | 1429.1
- O=CCS[CH-]C(=O)O: C | 1455.0

**NN1CCOC(Cc2ccccc2)C1**

- [NH-]N1CCOC(Cc2ccccc2)C1: N | 1619.1